Computed positions (Å) and forces (meV/Å, ±9), distorted molecules. Atoms in the order of the SMILES, hydrogens last

## CC/C(C)=C\[Si](C)(C)C

Energy above the relaxed shape: 9656 meV

atom x y z Fx Fy Fz
C1 1.580 2.255 0.164 4479 3837 5837
C2 0.264 1.878 0.302 -4375 3461 7597
C3 -0.053 0.830 1.273 491 -2124 3374
C4 0.009 0.983 2.779 -2984 8400 -3947
C5 -0.236 -0.425 0.926 -1473 -2147 -3999
Si6 -0.386 -1.078 -0.889 1122 -1359 3015
C7 -1.831 -0.491 -1.719 -827 2811 -2054
C8 -0.689 -2.922 -0.852 5590 -3053 -606
C9 1.265 -0.718 -1.458 -16426 4825 -8854
H10 1.713 3.157 -0.357 265 1158 -730
H11 1.948 2.457 1.313 -544 450 -2324
H12 2.366 1.634 -0.014 1373 -2600 -1505
H13 -0.487 2.794 0.619 1944 -1811 -1169
H14 0.048 1.532 -0.526 -3429 -3052 -8140
H15 0.803 1.534 3.088 3006 1280 799
H16 -0.183 0.316 3.435 -1291 -5414 3450
H17 -0.820 1.899 3.118 1592 -2277 -1036
H18 -0.402 -1.339 1.455 16 242 1780
H19 -2.694 -0.734 -1.171 -1024 -394 1358
H20 -1.801 0.672 -1.667 -281 -1822 -853
H21 -2.100 -0.962 -2.696 757 939 308
H22 -0.649 -3.693 -1.717 128 1880 872
H23 -1.385 -3.320 -0.255 -3222 -850 2323
H24 0.409 -3.691 0.011 -2290 2195 -2143
H25 1.993 -1.095 -1.322 16538 -8760 4418
H26 1.393 0.217 -1.852 369 2681 -564
H27 1.064 -1.323 -2.682 500 1503 2795

## C/N=C(\C[SiH3])c1ccc([N+](=O)[O-])cc1

Energy above the relaxed shape: 2976 meV

atom x y z Fx Fy Fz
C1 -0.273 -3.453 -0.666 -21 -41 1
N2 0.003 -2.054 -0.930 44 90 -47
C3 0.074 -1.238 0.051 -62 -6 258
C4 -0.140 -1.613 1.491 14 -60 15
Si5 -1.934 -1.408 2.039 10 12 20
C6 0.361 0.189 -0.279 -361 -1412 685
C7 0.305 1.199 0.683 -37 -22 165
C8 0.561 2.523 0.347 -136 895 1282
C9 0.880 2.821 -0.964 -767 4031 6273
N10 1.146 4.218 -1.329 146 -103 -806
O11 1.084 5.057 -0.441 -38 -303 6
O12 1.411 4.458 -2.497 -25 -75 105
C13 0.874 1.761 -1.644 3802 4969 -14554
C14 0.688 0.531 -1.598 -1756 -7531 3145
H15 -0.362 -3.978 -1.612 -4 5 3
H16 0.539 -3.915 -0.097 0 13 -1
H17 -1.199 -3.594 -0.104 14 12 -12
H18 0.133 -2.657 1.650 -6 4 10
H19 0.491 -1.016 2.149 -9 -1 -5
H20 -2.817 -2.206 1.170 -4 -9 -12
H21 -2.326 0.011 1.953 -6 -6 0
H22 -2.067 -1.869 3.434 0 -1 -6
H23 0.049 0.973 1.707 3 3 -30
H24 0.514 3.312 1.081 -50 -64 204
H25 1.204 2.121 -2.959 -858 -804 3522
H26 0.727 -0.255 -2.335 104 403 -222